Relaxed molecules, calculated positions (Å). Atoms in the order of the SMILES, hydrogens last

# CN(C)[C@@H]1CC[C@H](Cl)C1=O

Bonds of each atom but hydrogen, with their lengths:
C1: N2 1.456, H11 1.097, H12 1.088, H13 1.089
N2: C1 1.456, C3 1.456, C4 1.449
C3: N2 1.456, H14 1.095, H15 1.090, H16 1.090
C4: N2 1.449, C5 1.531, C9 1.539, H17 1.096
C5: C4 1.531, C6 1.532, H18 1.086, H19 1.089
C6: C5 1.532, C7 1.520, H20 1.093, H21 1.087
C7: C6 1.520, Cl8 1.794, C9 1.531, H22 1.083
Cl8: C7 1.794
C9: C4 1.539, C7 1.531, O10 1.204
O10: C9 1.204

C7 [C@H]: H22, Cl8, C9 anticlockwise seen from C6

atom	x (Å)	y (Å)	z (Å)
C1	1.327	0.005	-1.551
N2	1.338	-0.556	-0.208
C3	2.518	-0.110	0.520
C4	0.108	-0.328	0.523
C5	-1.079	-1.194	0.092
C6	-2.303	-0.411	0.579
C7	-1.961	1.038	0.274
Cl8	-2.237	1.400	-1.461
C9	-0.447	1.107	0.494
O10	0.190	2.121	0.622
H11	1.338	1.102	-1.554
H12	0.447	-0.331	-2.096
H13	2.209	-0.350	-2.082
H14	2.566	0.978	0.633
H15	3.406	-0.445	-0.016
H16	2.527	-0.565	1.510
H17	0.313	-0.535	1.580
H18	-1.020	-2.194	0.512
H19	-1.103	-1.284	-0.993
H20	-2.406	-0.512	1.662
H21	-3.237	-0.723	0.118
H22	-2.498	1.789	0.840

# CC(=O)O[C@@H](CC(C)(C)C)C(N)=O

Bonds of each atom but hydrogen, with their lengths:
C1: C2 1.498, H14 1.088, H15 1.088, H16 1.083
C2: C1 1.498, O3 1.209, O4 1.341
O3: C2 1.209
O4: C2 1.341, C5 1.450
C5: O4 1.450, C6 1.513, C11 1.537, H17 1.088
C6: C5 1.513, C7 1.538, H18 1.092, H19 1.091
C7: C6 1.538, C8 1.528, C9 1.527, C10 1.528
C8: C7 1.528, H20 1.091, H21 1.091, H22 1.091
C9: C7 1.527, H23 1.091, H24 1.090, H25 1.091
C10: C7 1.528, H26 1.091, H27 1.091, H28 1.090
C11: C5 1.537, N12 1.356, O13 1.214
N12: C11 1.356, H29 1.006, H30 1.005
O13: C11 1.214

C5 [C@@H]: H17, C6, C11 clockwise seen from O4

atom	x (Å)	y (Å)	z (Å)
C1	-3.658	0.282	-2.107
C2	-2.224	-0.115	-1.932
O3	-1.474	-0.422	-2.829
O4	-1.874	-0.091	-0.638
C5	-0.489	-0.385	-0.323
C6	-0.148	0.371	0.942
C7	1.345	0.694	1.123
C8	1.801	1.712	0.079
C9	1.516	1.306	2.512
C10	2.208	-0.563	1.023
C11	-0.377	-1.908	-0.153
N12	-0.210	-2.579	-1.319
O13	-0.431	-2.448	0.933
H14	-4.295	-0.443	-1.604
H15	-3.831	1.250	-1.642
H16	-3.896	0.320	-3.163
H17	0.114	-0.066	-1.170
H18	-0.704	1.311	0.923
H19	-0.505	-0.212	1.792
H20	1.729	1.321	-0.937
H21	2.844	1.984	0.249
H22	1.201	2.622	0.135
H23	0.908	2.205	2.619
H24	1.217	0.599	3.286
H25	2.558	1.579	2.684
H26	2.163	-1.006	0.027
H27	3.251	-0.314	1.222
H28	1.887	-1.318	1.740
H29	-0.369	-2.101	-2.190
H30	-0.262	-3.582	-1.285